Vibrations of COC(=O)C(=C=O)CB(O)O, C5H7BO5 (computed, gas phase, harmonic)

Vibrational wavenumbers, cm⁻¹: 48, 61, 87, 112, 129, 161, 178, 201, 276, 300, 346, 436, 452, 538, 555, 580, 637, 694, 762, 802, 808, 836, 850, 997, 1043, 1130, 1139, 1186, 1191, 1227, 1248, 1343, 1389, 1409, 1455, 1459, 1483, 1498, 1510, 1735, 2192, 3028, 3070, 3103, 3154, 3185, 3675, 3847
Zero-point energy: 3.567 eV
Entropy at 298.15 K (vibrations below 60 cm^-1 counted as 60): 448.6 J/(mol K)
Rotational constants (GHz): 1.520, 0.765, 0.539